Conformers, computed (gas phase, atoms numbered as in the SMILES, hydrogens last, from a machine-learned potential, ±0.4 kJ/mol)

C=CC(=C)/C=C\C(N)=O:

conformer: shape | relative energy (kJ/mol)
- 1: C1-C2-C3-C4 -173°; C2-C3-C5-C6 -128°; C5-C6-C7-N8 50°; C6-C7-N8-H17 -16° | 0.00
- 2: C1-C2-C3-C4 -180°; C2-C3-C5-C6 69°; C5-C6-C7-N8 40°; C6-C7-N8-H17 -12° | 1.46
- 3: C1-C2-C3-C4 -176°; C2-C3-C5-C6 -129°; C5-C6-C7-N8 -162°; C6-C7-N8-H17 12° | 8.37
- 4: C1-C2-C3-C4 38°; C2-C3-C5-C6 17°; C5-C6-C7-N8 67°; C6-C7-N8-H17 -172° | 8.91
- 5: C1-C2-C3-C4 37°; C2-C3-C5-C6 134°; C5-C6-C7-N8 -45°; C6-C7-N8-H17 172° | 12.31

CC(C)(C)c1cccc(NC(=O)CC(N)=O)c1:

- 1: C1-C2-C5-C6 -119°; C8-C9-N10-C11 174°; C9-N10-C11-O12 1°; N10-C11-C13-C14 37°; C11-C13-C14-N15 130°; hydrogen bond N10-H···O16 1.92 Å | 0.00
- 2: C1-C2-C5-C6 180°; C8-C9-N10-C11 -172°; C9-N10-C11-O12 -2°; N10-C11-C13-C14 -36°; C11-C13-C14-N15 -129°; hydrogen bond N10-H···O16 1.92 Å | 0.95
- 3: C1-C2-C5-C6 -179°; C8-C9-N10-C11 -5°; C9-N10-C11-O12 1°; N10-C11-C13-C14 37°; C11-C13-C14-N15 129°; hydrogen bond N10-H···O16 1.93 Å | 1.12
- 4: C1-C2-C5-C6 -60°; C8-C9-N10-C11 -3°; C9-N10-C11-O12 0°; N10-C11-C13-C14 35°; C11-C13-C14-N15 133°; hydrogen bond N10-H···O16 1.91 Å | 1.20
- 5: C1-C2-C5-C6 179°; C8-C9-N10-C11 9°; C9-N10-C11-O12 0°; N10-C11-C13-C14 -122°; C11-C13-C14-N15 -44°; hydrogen bond N15-H···O12 2.04 Å | 4.08

O=C[C@@H](/C=C/[C@@H]1CO1)C1CCC1:

- 1: O1-C2-C3-C4 117°; C2-C3-C4-C5 108°; C4-C5-C6-C7 70°; C2-C3-C9-C10 172° | 0.00
- 2: O1-C2-C3-C4 -130°; C2-C3-C4-C5 -112°; C4-C5-C6-C7 70°; C2-C3-C9-C10 -177° | 1.21
- 3: O1-C2-C3-C4 143°; C2-C3-C4-C5 -117°; C4-C5-C6-C7 71°; C2-C3-C9-C10 -52° | 3.91
- 4: O1-C2-C3-C4 116°; C2-C3-C4-C5 -21°; C4-C5-C6-C7 69°; C2-C3-C9-C10 -73° | 6.19

O=C[C@@H](/C=C/[C@H]1CO1)C1CCC1:

- 1: O1-C2-C3-C4 131°; C2-C3-C4-C5 -126°; C4-C5-C6-C7 -71°; C2-C3-C9-C10 171° | 0.00
- 2: O1-C2-C3-C4 -2°; C2-C3-C4-C5 -123°; C4-C5-C6-C7 -63°; C2-C3-C9-C10 170° | 2.36
- 3: O1-C2-C3-C4 -6°; C2-C3-C4-C5 -124°; C4-C5-C6-C7 -63°; C2-C3-C9-C10 -72° | 3.57
- 4: O1-C2-C3-C4 127°; C2-C3-C4-C5 -118°; C4-C5-C6-C7 -67°; C2-C3-C9-C10 -67° | 4.86
- 5: O1-C2-C3-C4 -6°; C2-C3-C4-C5 -125°; C4-C5-C6-C7 -63°; C2-C3-C9-C10 -176° | 5.68

O=C[C@@H](/C=C\[C@@H]1CO1)C1CCC1:

- 1: O1-C2-C3-C4 -111°; C2-C3-C4-C5 -126°; C4-C5-C6-C7 -150°; C2-C3-C9-C10 172° | 0.00
- 2: O1-C2-C3-C4 -113°; C2-C3-C4-C5 -94°; C4-C5-C6-C7 96°; C2-C3-C9-C10 174° | 0.67
- 3: O1-C2-C3-C4 -13°; C2-C3-C4-C5 -75°; C4-C5-C6-C7 78°; C2-C3-C9-C10 167° | 1.93
- 4: O1-C2-C3-C4 -111°; C2-C3-C4-C5 -121°; C4-C5-C6-C7 -151°; C2-C3-C9-C10 71° | 3.02
- 5: O1-C2-C3-C4 -125°; C2-C3-C4-C5 -118°; C4-C5-C6-C7 -90°; C2-C3-C9-C10 -180° | 10.35